## Computed bond lengths and angles (gas phase, atoms numbered as in the SMILES, hydrogens last)

### Cn1c(C(=O)O[C@](C)(C(=O)CS)[Si](C)(C)C)nnc1C(F)(F)F

bond: length (Å)
C1-N2: 1.461
N2:C3: 1.365
C3-C4: 1.478
C4=O5: 1.209
C4-O6: 1.327
O6-C7: 1.462
C7-C8: 1.521
C7-C9: 1.510
C9=O10: 1.212
C9-C11: 1.521
C11-S12: 1.809
C7-Si13: 1.941
Si13-C14: 1.860
Si13-C15: 1.861
Si13-C16: 1.861
C3:N17: 1.315
N17:N18: 1.363
N18:C19: 1.311
C19-C20: 1.497
C20-F21: 1.317
C20-F22: 1.340
C20-F23: 1.340
C19:N2: 1.356

angle: value (degrees)
C1-N2-C3: 128.6
C1-N2-C19: 128.4
C3-N2-C19: 103.0
N2-C3-C4: 123.1
N2-C3-N17: 111.1
C4-C3-N17: 125.8
C3-C4-O5: 123.1
C3-C4-O6: 111.2
O5-C4-O6: 125.8
C4-O6-C7: 117.5
O6-C7-C8: 110.4
O6-C7-C9: 112.5
O6-C7-Si13: 102.2
C8-C7-C9: 111.9

### Cn1c([C@H](O)[C@H]2NCC[C@H]([Si](C)(C)C)N2)cnc1NO

bond: length (Å)
C1-N2: 1.452
N2:C3: 1.380
C3-C4: 1.486
C4-O5: 1.418
C4-C6: 1.544
C6-N7: 1.455
N7-C8: 1.467
C8-C9: 1.524
C9-C10: 1.528
C10-Si11: 1.890
Si11-C12: 1.866
Si11-C13: 1.870
Si11-C14: 1.869
C10-N15: 1.472
C3:C16: 1.371
C16:N17: 1.374
N17:C18: 1.315
C18-N19: 1.398
N19-O20: 1.439
C18:N2: 1.357
N15-C6: 1.459

angle: value (degrees)
C1-N2-C3: 128.9
C1-N2-C18: 125.0
C3-N2-C18: 106.1
N2-C3-C4: 125.2
N2-C3-C16: 105.4
C4-C3-C16: 129.3
C3-C4-O5: 110.9
C3-C4-C6: 111.9
O5-C4-C6: 108.9
C4-C6-N7: 107.8
C4-C6-N15: 114.6
N7-C6-N15: 112.7
C6-N7-C8: 113.2
N7-C8-C9: 112.8

### Cn1c([C@H](O)[C@@H]2NCC[C@@H]([Si](C)(C)C)N2)cnc1NO

bond: length (Å)
C1-N2: 1.449
N2:C3: 1.381
C3-C4: 1.498
C4-O5: 1.411
C4-C6: 1.531
C6-N7: 1.443
N7-C8: 1.462
C8-C9: 1.527
C9-C10: 1.530
C10-Si11: 1.911
Si11-C12: 1.869
Si11-C13: 1.874
Si11-C14: 1.873
C10-N15: 1.479
C3:C16: 1.370
C16:N17: 1.378
N17:C18: 1.312
C18-N19: 1.398
N19-O20: 1.439
C18:N2: 1.360
N15-C6: 1.464

angle: value (degrees)
C1-N2-C3: 128.6
C1-N2-C18: 125.2
C3-N2-C18: 106.2
N2-C3-C4: 123.3
N2-C3-C16: 105.5
C4-C3-C16: 131.1
C3-C4-O5: 110.8
C3-C4-C6: 110.5
O5-C4-C6: 109.5
C4-C6-N7: 110.1
C4-C6-N15: 107.1
N7-C6-N15: 111.9
C6-N7-C8: 111.3
N7-C8-C9: 113.2

### Cn1c(/C=N/c2ncco2)nc2c(N)cccc21

bond: length (Å)
C1-N2: 1.452
N2:C3: 1.374
C3-C4: 1.442
C4=N5: 1.285
N5-C6: 1.378
C6:N7: 1.298
N7:C8: 1.384
C8:C9: 1.352
C9:O10: 1.364
C3:N11: 1.323
N11:C12: 1.369
C12:C13: 1.408
C13-N14: 1.381
C13:C15: 1.387
C15:C16: 1.407
C16:C17: 1.384
C17:C18: 1.398
C18:N2: 1.374
O10:C6: 1.352
C18:C12: 1.403

angle: value (degrees)
C1-N2-C3: 128.4
C1-N2-C18: 125.3
C3-N2-C18: 106.3
N2-C3-C4: 126.0
N2-C3-N11: 113.1
C4-C3-N11: 120.8
C3-C4-N5: 122.5
C4-N5-C6: 115.9
N5-C6-N7: 130.6
N5-C6-O10: 114.9
N7-C6-O10: 114.4
C6-N7-C8: 104.1
N7-C8-C9: 109.1
C8-C9-O10: 108.0

### Cn1c(COc2nnc[nH]2)nc2ccccc21

bond: length (Å)
C1-N2: 1.449
N2:C3: 1.371
C3-C4: 1.493
C4-O5: 1.439
O5-C6: 1.328
C6:N7: 1.301
N7:N8: 1.395
N8:C9: 1.299
C9:N10: 1.370
C3:N11: 1.312
N11:C12: 1.380
C12:C13: 1.397
C13:C14: 1.384
C14:C15: 1.407
C15:C16: 1.385
C16:C17: 1.395
C17:N2: 1.376
N10:C6: 1.355
C17:C12: 1.405

angle: value (degrees)
C1-N2-C3: 128.6
C1-N2-C17: 125.5
C3-N2-C17: 106.0
N2-C3-C4: 124.0
N2-C3-N11: 113.8
C4-C3-N11: 122.2
C3-C4-O5: 111.9
C4-O5-C6: 114.4
O5-C6-N7: 128.5
O5-C6-N10: 119.9
N7-C6-N10: 111.6
C6-N7-N8: 106.5
N7-N8-C9: 107.2
N8-C9-N10: 110.8

### Cn1c(Cl)c(CN)c(C(=O)O)c1S(C)(=O)=O

bond: length (Å)
C1-N2: 1.460
N2:C3: 1.364
C3-Cl4: 1.708
C3:C5: 1.376
C5-C6: 1.492
C6-N7: 1.473
C5:C8: 1.420
C8-C9: 1.491
C9=O10: 1.206
C9-O11: 1.329
C8:C12: 1.387
C12-S13: 1.766
S13-C14: 1.759
S13=O15: 1.435
S13=O16: 1.426
C12:N2: 1.379

angle: value (degrees)
C1-N2-C3: 124.5
C1-N2-C12: 128.2
C3-N2-C12: 107.3
N2-C3-Cl4: 122.0
N2-C3-C5: 110.8
Cl4-C3-C5: 127.2
C3-C5-C6: 126.3
C3-C5-C8: 105.8
C6-C5-C8: 127.9
C5-C6-N7: 109.1
C5-C8-C9: 126.6
C5-C8-C12: 107.4
C9-C8-C12: 125.8
C8-C9-O10: 122.0